Calculated bond strengths (gas phase, 298.15 K, ±0.5 kcal/mol)

**C=COCc1ccc([N+](=O)[O-])cc1**

| bond | radicals formed | bond dissociation enthalpy (kcal/mol) |
| --- | --- | --- |
| C-O | C=C[O] + [CH2]c1ccc([N+](=O)[O-])cc1 | 51.7 |
| C-N | C=COCc1cc[c]cc1 + O=[N+][O-] | 73.8 |
| C-H | C=CO[CH]c1ccc([N+](=O)[O-])cc1 + [H] (hydrogen atom) | 83.6 |
| C-O | [CH]=C (vinyl radical) + [O]Cc1ccc([N+](=O)[O-])cc1 | 100.7 |
| C-C | [CH2]OC=C + O=[N+]([O-])c1cc[c]cc1 | 101.2 |
| C-H | C=[C]OCc1ccc([N+](=O)[O-])cc1 + [H] (hydrogen atom) | 109.9 |
| C-H | [CH]=COCc1ccc([N+](=O)[O-])cc1 + [H] (hydrogen atom) | 112.7 |
| C-H | C=COCc1[c]cc([N+](=O)[O-])cc1 + [H] (hydrogen atom) | 114.2 |
| C-H | C=COCc1c[c]c([N+](=O)[O-])cc1 + [H] (hydrogen atom) | 115.4 |

**COc1ccc(C2CSCS2)cc1**

| bond | radicals formed | bond dissociation enthalpy (kcal/mol) |
| --- | --- | --- |
| C-O | [CH3] (methyl radical) + [O]c1ccc(C2CSCS2)cc1 | 64.4 |
| C-H | COc1ccc([C]2CSCS2)cc1 + [H] (hydrogen atom) | 81.9 |
| C-H | COc1ccc(C2CS[CH]S2)cc1 + [H] (hydrogen atom) | 86.5 |
| C-H | COc1ccc(C2[CH]SCS2)cc1 + [H] (hydrogen atom) | 91.1 |
| C-C | COc1cc[c]cc1 + [CH]1CSCS1 | 95.2 |
| C-H | [CH2]Oc1ccc(C2CSCS2)cc1 + [H] (hydrogen atom) | 97.7 |
| C-O | C[O] (methoxy radical) + [c]1ccc(C2CSCS2)cc1 | 102.2 |
| C-H | COc1c[c]c(C2CSCS2)cc1 + [H] (hydrogen atom) | 111.9 |
| C-H | COc1[c]cc(C2CSCS2)cc1 + [H] (hydrogen atom) | 112.6 |

**CCc1cc2ccc(CN)cc2o1**

| bond | radicals formed | bond dissociation enthalpy (kcal/mol) |
| --- | --- | --- |
| C-N | [CH2]c1ccc2cc(CC)oc2c1 + [NH2] (amino radical) | 72.3 |
| C-C | [CH3] (methyl radical) + [CH2]c1cc2ccc(CN)cc2o1 | 74.3 |
| C-H | CCc1cc2ccc([CH]N)cc2o1 + [H] (hydrogen atom) | 79.8 |
| C-H | C[CH]c1cc2ccc(CN)cc2o1 + [H] (hydrogen atom) | 84.3 |
| C-C | CCc1cc2cc[c]cc2o1 + [CH2]N | 95.4 |
| N-H | CCc1cc2ccc(C[NH])cc2o1 + [H] (hydrogen atom) | 100.3 |
| C-H | [CH2]Cc1cc2ccc(CN)cc2o1 + [H] (hydrogen atom) | 102.2 |
| C-C | [CH2]C (ethyl radical) + NCc1ccc2c[c]oc2c1 | 112.1 |
| C-H | CCc1cc2c[c]c(CN)cc2o1 + [H] (hydrogen atom) | 112.9 |
| C-H | CCc1cc2[c]cc(CN)cc2o1 + [H] (hydrogen atom) | 113.1 |
| C-H | CCc1cc2ccc(CN)[c]c2o1 + [H] (hydrogen atom) | 114.7 |
| C-H | CCc1[c]c2ccc(CN)cc2o1 + [H] (hydrogen atom) | 119.9 |

**CSc1nc(S(C)(=O)=O)c[nH]1**

| bond | radicals formed | bond dissociation enthalpy (kcal/mol) |
| --- | --- | --- |
| C-S | [CH3] (methyl radical) + CS(=O)(=O)c1c[nH]c([S])n1 | 66.9 |
| C-S | CSc1nc([S](=O)=O)c[nH]1 + [CH3] (methyl radical) | 73.3 |
| C-S | CSc1n[c]c[nH]1 + C[S](=O)=O | 87.8 |
| N-H | CSC1=NC(S(C)(=O)=O)=C[N]1 + [H] (hydrogen atom) | 89.8 |
| C-S | C[S] + CS(=O)(=O)c1c[nH][c]n1 | 92.9 |
| C-H | [CH2]Sc1nc(S(C)(=O)=O)c[nH]1 + [H] (hydrogen atom) | 96.2 |
| C-H | [CH2]S(=O)(=O)c1c[nH]c(SC)n1 + [H] (hydrogen atom) | 104.6 |
| C-H | CSc1nc(S(C)(=O)=O)[c][nH]1 + [H] (hydrogen atom) | 122.8 |

**CC(C)(C)CN=CCc1ccccc1**

| bond | radicals formed | bond dissociation enthalpy (kcal/mol) |
| --- | --- | --- |
| C-C | C[C](C)C (tert-butyl radical) + [CH2]N=CCc1ccccc1 | 76.9 |
| C-N | [CH2]C(C)(C)C + [N]=CCc1ccccc1 | 77.2 |
| C-C | [CH]=NCC(C)(C)C + [CH2]c1ccccc1 (benzyl radical) | 78.4 |
| C-H | CC(C)(C)CN=C[CH]c1ccccc1 + [H] (hydrogen atom) | 83.8 |
| C-C | [CH3] (methyl radical) + C[C](C)CN=CCc1ccccc1 | 88.2 |
| C-H | CC(C)(C)[CH]N=CCc1ccccc1 + [H] (hydrogen atom) | 89.4 |
| C-C | [CH2]C=NCC(C)(C)C + [c]1ccccc1 (phenyl radical) | 91.9 |
| C-H | CC(C)(C)CN=[C]Cc1ccccc1 + [H] (hydrogen atom) | 97.3 |
| C-H | [CH2]C(C)(C)CN=CCc1ccccc1 + [H] (hydrogen atom) | 102.5 |
| C-H | CC(C)(C)CN=CCc1[c]cccc1 + [H] (hydrogen atom) | 112.6 |
| C-H | CC(C)(C)CN=CCc1c[c]ccc1 + [H] (hydrogen atom) | 112.6 |
| C-H | CC(C)(C)CN=CCc1cc[c]cc1 + [H] (hydrogen atom) | 112.9 |

**C=CCCC(C=C)N(C)C**

| bond | radicals formed | bond dissociation enthalpy (kcal/mol) |
| --- | --- | --- |
| C-N | C=C[CH]CCC=C + C[N]C | 64.5 |
| C-C | [CH2]CC=C + C=C[CH]N(C)C | 67.9 |
| C-C | [CH2]C=C (allyl radical) + [CH2]C(C=C)N(C)C | 74.2 |
| C-N | C=CCCC(C=C)[N]C + [CH3] (methyl radical) | 77.0 |
| C-H | C=CCC[C](C=C)N(C)C + [H] (hydrogen atom) | 81.8 |
| C-H | C=C[CH]CC(C=C)N(C)C + [H] (hydrogen atom) | 85.5 |
| C-C | C=CCC[CH]N(C)C + [CH]=C (vinyl radical) | 91.9 |
| C-H | [CH2]N(C)C(C=C)CCC=C + [H] (hydrogen atom) | 92.4 |
| C-H | C=CC[CH]C(C=C)N(C)C + [H] (hydrogen atom) | 98.2 |
| C-C | [CH]=C (vinyl radical) + [CH2]CC(C=C)N(C)C | 100.6 |
| C-H | C=[C]C(CCC=C)N(C)C + [H] (hydrogen atom) | 107.3 |
| C-H | C=[C]CCC(C=C)N(C)C + [H] (hydrogen atom) | 107.5 |
| C-H | [CH]=CC(CCC=C)N(C)C + [H] (hydrogen atom) | 110.5 |
| C-H | [CH]=CCCC(C=C)N(C)C + [H] (hydrogen atom) | 111.5 |

**C1=CCC=CC1**

| bond | radicals formed | bond dissociation enthalpy (kcal/mol) |
| --- | --- | --- |
| C-H | [CH]1C=CCC=C1 + [H] (hydrogen atom) | 75.6 |
| C-H | [C]1=CCC=CC1 + [H] (hydrogen atom) | 109.8 |

**C#CCC(=O)C=CCO**

| bond | radicals formed | bond dissociation enthalpy (kcal/mol) |
| --- | --- | --- |
| C-H | C#CCC(=O)C=C[CH]O + [H] (hydrogen atom) | 67.0 |
| C-C | C#C[CH2] + O=[C]C=CCO | 71.2 |
| C-O | C#CCC(=O)C=C[CH2] + [OH] (hydroxyl radical) | 76.0 |
| C-H | C#C[CH]C(=O)C=CCO + [H] (hydrogen atom) | 83.9 |
| C-C | C#CC[C]=O + [CH]=CCO | 97.7 |
| C-C | [CH]=CC(=O)CC#C + [CH2]O | 98.5 |
| O-H | C#CCC(=O)C=CC[O] + [H] (hydrogen atom) | 105.7 |
| C-H | C#CCC(=O)C=[C]CO + [H] (hydrogen atom) | 106.8 |
| C-H | C#CCC(=O)[C]=CCO + [H] (hydrogen atom) | 109.9 |
| C-C | [C]#C + [CH2]C(=O)C=CCO | 118.0 |
| C-H | [C]#CCC(=O)C=CCO + [H] (hydrogen atom) | 133.6 |